Calculated forces (kJ/mol/Å, ±0.9) and positions (Å), distorted molecules. Atoms in the order of the SMILES, hydrogens last

**COP(=O)(OC)Oc1cccc(C)c1**

Energy above the relaxed shape: 76.9 kJ/mol

atom  Fx (kJ/mol/Å)  Fy (kJ/mol/Å)  Fz (kJ/mol/Å)  x (Å)   y (Å)   z (Å)
C1    -79.9          -133.6         220.6          -0.246  -3.487  -0.554
O2    64.2           128.4          -90.7          -0.839  -2.210  -0.646
P3    -124.7         136.1          26.3           0.022   -1.147  -1.457
O4    22.4           -20.2          20.3           1.458   -1.130  -1.253
O5    -67.8          -55.0          29.6           -0.428  -1.331  -2.942
C6    1.2            -9.4           -84.0          0.257   -0.687  -3.994
O7    61.1           -219.6         -197.2         -0.755  0.245   -1.090
C8    416.7          93.2           121.5          -0.695  0.773   0.138
C9    -551.2         93.4           160.4          -1.825  1.148   0.708
C10   301.3          -140.4         -156.5         -1.895  1.787   1.983
C11   -225.1         174.8          181.9          -0.647  1.959   2.612
C12   6.7            -187.4         -290.8         0.565   1.686   2.061
C13   129.0          161.6          7.1            1.836   1.937   2.727
C14   -173.7         -13.2          59.4           0.574   1.074   0.766
H15   13.4           17.8           -19.0          0.787   -3.446  -0.227
H16   -2.8           -15.2          -53.9          -0.356  -4.056  -1.455
H17   65.4           27.9           -98.9          -0.830  -3.986  0.275
H18   -11.6          1.5            53.4           -0.041  -1.120  -4.958
H19   -32.7          60.4           4.0            0.053   0.364   -4.000
H20   93.7           -19.2          9.3            1.304   -0.810  -3.872
H21   175.5          29.9           57.1           -2.833  0.924   0.201
H22   -89.3          29.1           32.1           -2.798  2.018   2.467
H23   13.1           -49.3          -50.0          -0.670  2.478   3.592
H24   10.8           -23.6          -6.7           2.594   1.210   2.475
H25   -10.3          -6.1           35.0           1.747   1.995   3.799
H26   -21.5          -77.7          30.2           2.232   2.935   2.394
H27   16.1           15.6           -0.2           1.475   0.726   0.287

**S=CC1CC1**

Energy above the relaxed shape: 633.0 kJ/mol

atom  Fx (kJ/mol/Å)  Fy (kJ/mol/Å)  Fz (kJ/mol/Å)  x (Å)   y (Å)   z (Å)
S1    52.6           -120.6         222.1          -1.050  0.321   -2.893
C2    -643.8         -72.2          -639.2         -0.747  -0.220  -1.266
C3    941.7          396.7          640.1          0.161   0.359   -0.531
C4    -504.6         151.3          23.1           0.826   -0.641  0.556
C5    -1299.9        -2703.6        -2107.2        -0.070  0.696   1.051
H6    135.2          43.3           -11.3          -1.585  -0.855  -0.854
H7    -356.7         -197.4         20.6           1.179   1.069   -0.892
H8    -12.1          113.7          4.3            0.378   -1.659  0.618
H9    252.9          65.5           17.5           1.835   -0.718  0.668
H10   1544.9         2367.7         1788.5         0.260   1.213   1.475
H11   -110.3         -44.5          41.4           -1.044  0.426   1.323